## Conformers (calculated, isolated molecules, atoms numbered as in the SMILES, hydrogens last, ±0.4 kJ/mol)

### NC(=O)[C@H]1C=CCC1

conformer	shape	relative energy (kJ/mol)
1	H9-N1-C2-O3 -170°; N1-C2-C4-C5 -31°	0.00
2	H9-N1-C2-O3 175°; N1-C2-C4-C5 84°	2.13
3	H9-N1-C2-O3 -4°; N1-C2-C4-C5 85°	2.22
4	H9-N1-C2-O3 177°; N1-C2-C4-C5 89°	3.07

17
NC(=O)[C@H]1C=CCC1 conformer 1, 0.00 kJ/mol
N 1.146 -0.153 1.759
C 0.921 1.014 1.098
O 1.059 2.101 1.627
C 0.394 0.874 -0.325
C 0.859 -0.366 -1.045
C -0.107 -1.283 -1.136
C -1.394 -0.810 -0.513
C -1.146 0.697 -0.319
H 1.164 -1.023 1.261
H 1.523 -0.103 2.687
H 0.684 1.795 -0.828
H 1.872 -0.492 -1.400
H 0.012 -2.261 -1.579
H -1.569 -1.321 0.437
H -2.260 -1.007 -1.143
H -1.602 1.097 0.584
H -1.556 1.241 -1.168

17
NC(=O)[C@H]1C=CCC1 conformer 2, 2.13 kJ/mol
N -0.369 -2.564 0.640
C -0.295 -1.513 -0.224
O -0.009 -1.658 -1.395
C -0.571 -0.152 0.402
C 0.705 0.365 1.034
C 1.261 1.325 0.296
C 0.451 1.636 -0.932
C -0.883 0.918 -0.656
H -0.529 -2.425 1.618
H -0.070 -3.465 0.317
H -1.375 -0.259 1.133
H 1.127 -0.055 1.937
H 2.203 1.803 0.525
H 0.943 1.232 -1.818
H 0.320 2.706 -1.089
H -1.596 1.626 -0.234
H -1.314 0.480 -1.552

17
NC(=O)[C@H]1C=CCC1 conformer 3, 2.22 kJ/mol
N 2.461 0.407 0.968
C 1.402 0.669 0.154
O 1.201 1.772 -0.315
C 0.461 -0.508 -0.069
C -0.544 -0.561 1.062
C -1.749 -0.153 0.666
C -1.773 0.221 -0.789
C -0.427 -0.314 -1.311
H 3.121 1.143 1.140
H 2.679 -0.525 1.259
H 1.053 -1.424 -0.128
H -0.274 -0.835 2.072
H -2.607 -0.061 1.317
H -1.841 1.306 -0.896
H -2.621 -0.211 -1.319
H -0.579 -1.282 -1.785
H 0.037 0.357 -2.029

17
NC(=O)[C@H]1C=CCC1 conformer 4, 3.07 kJ/mol
N -0.044 2.729 0.452
C -0.645 1.510 0.525
O -1.628 1.316 1.209
C 0.040 0.421 -0.289
C 1.110 -0.283 0.518
C 1.039 -1.607 0.378
C -0.072 -2.014 -0.549
C -0.904 -0.726 -0.678
H 0.792 2.871 -0.081
H -0.381 3.465 1.044
H 0.495 0.887 -1.170
H 1.847 0.248 1.103
H 1.720 -2.310 0.836
H -0.659 -2.849 -0.166
H 0.340 -2.331 -1.511
H -1.332 -0.592 -1.669
H -1.717 -0.735 0.047

### NC1=CCC[C@H]1CCl

conformer	shape	relative energy (kJ/mol)
1	H9-N1-C2-C3 144°; C5-C6-C7-Cl8 -72°	0.00
2	H9-N1-C2-C3 -136°; C5-C6-C7-Cl8 65°	0.73
3	H9-N1-C2-C3 -17°; C5-C6-C7-Cl8 -178°	1.12
4	H9-N1-C2-C3 140°; C5-C6-C7-Cl8 54°	3.45
5	H9-N1-C2-C3 -143°; C5-C6-C7-Cl8 -62°	4.35

18
NC1=CCC[C@H]1CCl conformer 1, 0.00 kJ/mol
N -0.560 2.131 -0.716
C -0.129 0.805 -0.659
C 0.870 0.217 -1.328
C 1.110 -1.184 -0.835
C -0.161 -1.479 -0.015
C -0.703 -0.104 0.402
C -0.197 0.351 1.763
Cl -0.944 -0.594 3.087
H -1.558 2.236 -0.626
H -0.220 2.635 -1.520
H 1.470 0.698 -2.088
H 1.243 -1.902 -1.644
H 2.010 -1.239 -0.216
H 0.016 -2.125 0.844
H -0.894 -1.970 -0.654
H -1.795 -0.078 0.416
H 0.878 0.210 1.843
H -0.436 1.393 1.948

18
NC1=CCC[C@H]1CCl conformer 2, 0.73 kJ/mol
N 1.925 0.638 0.953
C 0.731 -0.027 0.665
C 0.016 -0.843 1.448
C -1.106 -1.494 0.686
C -1.199 -0.625 -0.580
C 0.196 -0.012 -0.746
C 0.230 1.335 -1.441
Cl -0.586 2.617 -0.491
H 1.923 1.598 0.637
H 2.157 0.611 1.934
H 0.245 -1.059 2.483
H -0.865 -2.531 0.438
H -2.044 -1.510 1.240
H -1.516 -1.181 -1.461
H -1.914 0.180 -0.409
H 0.832 -0.665 -1.357
H -0.277 1.292 -2.401
H 1.250 1.676 -1.598

18
NC1=CCC[C@H]1CCl conformer 3, 1.12 kJ/mol
N -1.684 -0.267 1.580
C -0.874 -0.326 0.451
C -1.210 -0.674 -0.799
C -0.012 -0.732 -1.706
C 1.165 -0.685 -0.713
C 0.606 -0.044 0.572
C 0.933 1.442 0.588
Cl 0.369 2.266 2.081
H -2.671 -0.261 1.375
H -1.437 0.472 2.218
H -2.220 -0.874 -1.129
H 0.018 -1.637 -2.313
H 0.010 0.112 -2.402
H 2.032 -0.149 -1.102
H 1.483 -1.701 -0.484
H 1.024 -0.498 1.472
H 2.007 1.599 0.557
H 0.462 1.958 -0.245

18
NC1=CCC[C@H]1CCl conformer 4, 3.45 kJ/mol
N -1.868 1.059 -0.788
C -0.929 0.095 -0.415
C -0.616 -1.052 -1.026
C 0.584 -1.709 -0.404
C 0.777 -0.919 0.908
C -0.004 0.397 0.734
C 0.862 1.623 0.480
Cl 1.965 1.399 -0.910
H -2.379 1.444 -0.008
H -2.503 0.747 -1.505
H -1.122 -1.437 -1.900
H 0.428 -2.771 -0.212
H 1.458 -1.621 -1.051
H 1.827 -0.738 1.133
H 0.350 -1.480 1.738
H -0.579 0.636 1.638
H 0.254 2.492 0.249
H 1.494 1.833 1.339

### N[C@H]1CCC=C1OC(F)(F)F

conformer	shape	relative energy (kJ/mol)
1	H12-N1-C2-C3 -63°; C5-C6-O7-C8 2°; C6-O7-C8-F9 60°	0.00
2	H12-N1-C2-C3 68°; C5-C6-O7-C8 3°; C6-O7-C8-F9 -62°	5.33
3	H12-N1-C2-C3 -63°; C5-C6-O7-C8 -143°; C6-O7-C8-F9 168°	5.69
4	H12-N1-C2-C3 70°; C5-C6-O7-C8 3°; C6-O7-C8-F9 179°	8.47
5	H12-N1-C2-C3 -66°; C5-C6-O7-C8 120°; C6-O7-C8-F9 -31°	13.30

19
N[C@H]1CCC=C1OC(F)(F)F conformer 1, 0.00 kJ/mol
N -0.711 -1.618 -1.522
C -0.446 -1.167 -0.167
C 0.896 -1.691 0.358
C 1.463 -0.589 1.271
C 0.758 0.656 0.799
C -0.275 0.316 0.033
O -1.244 1.094 -0.573
C -1.183 2.433 -0.434
F -0.054 2.945 -0.920
F -2.197 2.948 -1.104
F -1.280 2.820 0.837
H -0.008 -1.250 -2.151
H -1.605 -1.271 -1.844
H -1.276 -1.513 0.455
H 0.798 -2.655 0.850
H 1.555 -1.824 -0.501
H 1.228 -0.778 2.321
H 2.546 -0.509 1.196
H 1.037 1.654 1.095

19
N[C@H]1CCC=C1OC(F)(F)F conformer 2, 5.33 kJ/mol
N -1.509 0.553 -1.553
C -1.161 -0.108 -0.298
C -0.920 -1.611 -0.483
C 0.285 -1.963 0.412
C 0.981 -0.641 0.595
C 0.178 0.343 0.201
O 0.348 1.714 0.228
C 1.523 2.213 0.663
F 1.775 1.888 1.931
F 2.555 1.798 -0.067
F 1.451 3.528 0.578
H -2.420 0.237 -1.863
H -1.583 1.552 -1.407
H -1.903 0.073 0.492
H -1.802 -2.208 -0.260
H -0.655 -1.763 -1.528
H 0.929 -2.712 -0.046
H -0.032 -2.362 1.378
H 1.962 -0.530 1.028

19
N[C@H]1CCC=C1OC(F)(F)F conformer 3, 5.69 kJ/mol
N 1.029 0.943 1.412
C 0.246 -0.131 0.804
C -1.198 -0.164 1.334
C -2.074 0.539 0.276
C -1.240 0.456 -0.970
C -0.006 0.060 -0.675
O 1.006 0.047 -1.630
C 1.889 -0.966 -1.576
F 2.592 -0.955 -2.692
F 2.745 -0.846 -0.552
F 1.298 -2.153 -1.450
H 0.634 1.842 1.162
H 1.976 0.932 1.055
H 0.761 -1.065 1.022
H -1.251 0.296 2.317
H -1.517 -1.201 1.426
H -3.041 0.051 0.162
H -2.275 1.582 0.534
H -1.575 0.732 -1.958

19
N[C@H]1CCC=C1OC(F)(F)F conformer 4, 8.47 kJ/mol
N 1.285 0.298 -1.865
C 0.202 -0.354 -1.149
C 0.493 -1.735 -0.528
C -0.307 -1.791 0.784
C -0.513 -0.339 1.124
C -0.235 0.419 0.065
O -0.350 1.781 -0.111
C -0.751 2.535 0.930
F -0.768 3.791 0.529
F -1.974 2.215 1.356
F 0.069 2.438 1.976
H 1.477 -0.187 -2.730
H 2.134 0.277 -1.313
H -0.643 -0.410 -1.842
H 1.560 -1.773 -0.301
H 0.266 -2.554 -1.208
H -1.271 -2.285 0.642
H 0.218 -2.335 1.569
H -0.892 0.007 2.072

### N[C@H]1CCC=C1c1cccs1

conformer	shape	relative energy (kJ/mol)
1	H12-N1-C2-C3 -59°; C5-C6-C7-C8 -172°	0.00
2	H12-N1-C2-C3 -178°; C5-C6-C7-C8 14°	3.17
3	H12-N1-C2-C3 65°; C5-C6-C7-C8 -30°	4.39
4	H12-N1-C2-C3 70°; C5-C6-C7-C8 -151°	6.33

### NCC1=CCCC1

conformer	shape	relative energy (kJ/mol)
1	H8-N1-C2-C3 59°; N1-C2-C3-C4 0°	0.00
2	H8-N1-C2-C3 67°; N1-C2-C3-C4 -121°	1.15
3	H8-N1-C2-C3 -178°; N1-C2-C3-C4 5°	1.99
4	H8-N1-C2-C3 -63°; N1-C2-C3-C4 -120°	6.54

18
NCC1=CCCC1 conformer 1, 0.00 kJ/mol
N 1.500 -0.588 -2.359
C 0.292 -0.955 -1.634
C 0.010 -0.227 -0.355
C 0.733 0.739 0.218
C 0.080 1.269 1.467
C -0.981 0.198 1.777
C -1.249 -0.499 0.433
H 2.311 -0.728 -1.770
H 1.479 0.398 -2.586
H 0.333 -2.027 -1.427
H -0.560 -0.823 -2.306
H 1.653 1.141 -0.183
H -0.379 2.243 1.271
H 0.781 1.411 2.290
H -1.881 0.608 2.230
H -0.560 -0.527 2.474
H -2.111 -0.067 -0.085
H -1.451 -1.566 0.545

18
NCC1=CCCC1 conformer 2, 1.15 kJ/mol
N -1.065 -0.163 2.378
C -1.123 -0.972 1.157
C -0.304 -0.339 0.081
C -0.740 0.061 -1.117
C 0.374 0.604 -1.971
C 1.503 0.827 -0.948
C 1.181 -0.119 0.221
H -1.527 0.723 2.220
H -1.560 -0.623 3.129
H -0.703 -1.951 1.399
H -2.140 -1.136 0.785
H -1.762 -0.037 -1.458
H 0.102 1.518 -2.498
H 0.658 -0.128 -2.733
H 1.460 1.856 -0.592
H 2.494 0.664 -1.368
H 1.704 -1.076 0.123
H 1.448 0.293 1.192

18
NCC1=CCCC1 conformer 3, 1.99 kJ/mol
N 2.491 -0.024 1.119
C 1.847 -0.011 -0.189
C 0.361 0.060 -0.081
C -0.368 0.202 1.029
C -1.840 0.290 0.725
C -1.919 -0.208 -0.729
C -0.515 0.031 -1.309
H 3.496 -0.047 1.013
H 2.231 -0.865 1.619
H 2.103 -0.879 -0.814
H 2.203 0.868 -0.734
H 0.049 0.313 2.019
H -2.184 1.325 0.815
H -2.454 -0.305 1.402
H -2.705 0.278 -1.303
H -2.124 -1.278 -0.726
H -0.452 0.990 -1.833
H -0.220 -0.740 -2.023

18
NCC1=CCCC1 conformer 4, 6.54 kJ/mol
N 0.714 2.182 -1.301
C 0.451 0.782 -1.657
C 0.195 -0.027 -0.429
C 0.886 -1.087 -0.004
C 0.371 -1.613 1.309
C -1.000 -0.923 1.435
C -0.904 0.327 0.543
H -0.104 2.584 -0.861
H 0.879 2.725 -2.139
H -0.405 0.674 -2.336
H 1.328 0.393 -2.173
H 1.752 -1.493 -0.510
H 0.295 -2.699 1.337
H 1.044 -1.319 2.120
H -1.265 -0.690 2.464
H -1.768 -1.585 1.035
H -1.849 0.557 0.045
H -0.621 1.212 1.121

### NCC1=CCC[C@H]1C(=O)O

conformer	shape	relative energy (kJ/mol)
1	H11-N1-C2-C3 177°; N1-C2-C3-C4 152°; C6-C7-C8-O9 8°; C7-C8-O10-H21 -4°; hydrogen bond O10-H···N1 1.87 Å	0.00
2	H11-N1-C2-C3 80°; N1-C2-C3-C4 -124°; C6-C7-C8-O9 -11°; C7-C8-O10-H21 -12°; hydrogen bond O10-H···N1 1.76 Å	0.69
3	H11-N1-C2-C3 -60°; N1-C2-C3-C4 1°; C6-C7-C8-O9 16°; C7-C8-O10-H21 -178°	7.95
4	H11-N1-C2-C3 172°; N1-C2-C3-C4 127°; C6-C7-C8-O9 106°; C7-C8-O10-H21 179°	9.00
5	H11-N1-C2-C3 52°; N1-C2-C3-C4 -111°; C6-C7-C8-O9 -138°; C7-C8-O10-H21 179°	9.36